## Conformers of NS(=O)(=O)c1nncc(Br)n1, computed (isolated molecules, atoms numbered as in the SMILES, hydrogens last, ±0.1 kcal/mol)

conformer,shape,ΔE (kcal/mol)
1,H12-N1-S2-O3 -47°; N1-S2-C5-N6 0°,0.00
2,H12-N1-S2-O3 -50°; N1-S2-C5-N6 148°,1.45
3,H12-N1-S2-O3 -3°; N1-S2-C5-N6 180°,3.11